Reaction energies, computed (gas phase, 298.15 K, from a machine-learned potential, ±3 kJ/mol)

reaction	type	reaction enthalpy (kJ/mol)
CC(=O)NC#[N+][O-] + ClCl → O=C(CCl)NC#[N+][O-] + Cl	chlorination of a saturated carbon	-98.4
CC(=O)NC#[N+][O-] + O → CC(=O)O + NC#[N+][O-]	hydrolysis of the C(=O)-N bond	-0.5
CC(=O)NC#[N+][O-] + C → CC + O=CNC#[N+][O-]	exchange of groups with methane	44.1
O=C1CC(Br)CN1[N+](=O)[O-] + ClCl → O=C1CC(Cl)(Br)CN1[N+](=O)[O-] + Cl	chlorination of a saturated carbon	-105.1
O=C1CC(Br)CN1[N+](=O)[O-] + Cl → O=C1CC(Cl)CN1[N+](=O)[O-] + Br	exchange of bromine for chlorine	7.2
O=C1CC(Br)CN1[N+](=O)[O-] + N → NC1CC(=O)N([N+](=O)[O-])C1 + Br	exchange of bromine for amino	7.5
O=C1CC(Br)CN1[N+](=O)[O-] → O=C1CC=CN1[N+](=O)[O-] + Br	loss of hydrogen bromide	61.3
O=C1CC(Br)CN1[N+](=O)[O-] → O=C1C=CCN1[N+](=O)[O-] + Br	loss of hydrogen bromide	50.3
O=C1CC(Br)CN1[N+](=O)[O-] + ClCl → O=C1C(Cl)C(Br)CN1[N+](=O)[O-] + Cl	chlorination of a saturated carbon	-106.0
CC(=O)C=CN(C)Cc1ccccc1 + O → CN(C=CC(C)(O)O)Cc1ccccc1	hydration of the carbonyl group	5.8
CC(=O)C=CN(C)Cc1ccccc1 + ClCl → CN(C=CC(=O)CCl)Cc1ccccc1 + Cl	chlorination of a saturated carbon	-110.8
CC(=O)C=CN(C)Cc1ccccc1 + CN → CN=C(C)C=CN(C)Cc1ccccc1 + O	imine formation with methylamine	13.2
CC(=O)C=CN(C)Cc1ccccc1 + CO → COC(C)(O)C=CN(C)Cc1ccccc1	addition of methanol to the carbonyl group	-9.7
CC(=O)C=CN(C)Cc1ccccc1 + ClCl → CC(=O)C=CN(C)Cc1ccccc1Cl + Cl	chlorination of the aromatic ring	-122.9
CC(=O)C=CN(C)Cc1ccccc1 + Cl → CC(=O)C(Cl)CN(C)Cc1ccccc1	addition of hydrogen chloride to the C=C bond	-9.8
CC(=O)C=CN(C)Cc1ccccc1 + O[N+](=O)[O-] → CC(=O)C=CN(C)Cc1ccc([N+](=O)[O-])cc1 + O	nitration of the aromatic ring with nitric acid	-125.4
CC(=O)C=CN(C)Cc1ccccc1 + Br → CC(=O)C(Br)CN(C)Cc1ccccc1	addition of hydrogen bromide to the C=C bond	-21.2
CC(CO)c1c[nH]cn1 → CC(C=O)c1c[nH]cn1 + [H][H]	loss of hydrogen from the alcohol	80.7
CC(CO)c1c[nH]cn1 → C=C(C)c1c[nH]cn1 + O	loss of water	28.7
CC(CO)c1c[nH]cn1 + ClCl → CC(CO)c1nc[nH]c1Cl + Cl	chlorination of the aromatic ring	-110.0
CC(CO)c1c[nH]cn1 + C → CC + OCCc1c[nH]cn1	exchange of groups with methane	16.0
CC(CO)c1c[nH]cn1 + C → CC(C)c1c[nH]cn1 + CO	exchange of groups with methane	35.5
CC(CO)c1c[nH]cn1 + O[N+](=O)[O-] → CC(CO)c1nc[nH]c1[N+](=O)[O-] + O	nitration of the aromatic ring with nitric acid	-120.3
CC(CO)c1c[nH]cn1 + O[N+](=O)[O-] → CC(CO)c1c[nH]c([N+](=O)[O-])n1 + O	nitration of the aromatic ring with nitric acid	-110.2
CC(CO)c1c[nH]cn1 + ClCl → CC(CO)c1c[nH]c(Cl)n1 + Cl	chlorination of the aromatic ring	-113.4
Fc1cccc2cc(C(F)(F)F)[nH]c12 + ClCl → Fc1cccc2c(Cl)c(C(F)(F)F)[nH]c12 + Cl	chlorination of the aromatic ring	-105.1
Fc1cccc2cc(C(F)(F)F)[nH]c12 + ClCl → Fc1cc(Cl)cc2cc(C(F)(F)F)[nH]c12 + Cl	chlorination of the aromatic ring	-115.2
Fc1cccc2cc(C(F)(F)F)[nH]c12 + O[N+](=O)[O-] → O=[N+]([O-])c1cc(F)c2[nH]c(C(F)(F)F)cc2c1 + O	nitration of the aromatic ring with nitric acid	-124.8
Fc1cccc2cc(C(F)(F)F)[nH]c12 + C → Cc1cc2cccc(F)c2[nH]1 + FC(F)F	exchange of groups with methane	8.3
Fc1cccc2cc(C(F)(F)F)[nH]c12 + O[N+](=O)[O-] → O=[N+]([O-])c1ccc2cc(C(F)(F)F)[nH]c2c1F + O	nitration of the aromatic ring with nitric acid	-95.9
O=C1CCCCC1CO + C#N → N#CC1(O)CCCCC1CO	addition of hydrogen cyanide to the carbonyl group	-56.0
O=C1CCCCC1CO + O → OCC1CCCCC1(O)O	hydration of the carbonyl group	-27.6
O=C1CCCCC1CO → O=CC1CCCCC1=O + [H][H]	loss of hydrogen from the alcohol	87.2
O=C1CCCCC1CO + CN → CN=C1CCCCC1CO + O	imine formation with methylamine	-4.5
O=C1CCCCC1CO + ClCl → O=C1CC(Cl)CCC1CO + Cl	chlorination of a saturated carbon	-127.8
O=C1CCCCC1CO + [H][H] → OCC1CCCCC1O	hydrogenation of the C=O bond	-59.6
O=C1CCCCC1CO → C=C1CCCCC1=O + O	loss of water	43.9
O=C1CCCCC1CO + C → CC1CCCCC1=O + CO	exchange of groups with methane	32.0